**Calculated conformers (isolated molecules, atoms numbered as in the SMILES, hydrogens last, ±0.4 kJ/mol)**

Cc1ccc(/C=C(\O)Cc2ccc(C)cc2)cc1

| conformer | shape | ΔE (kJ/mol) |
| --- | --- | --- |
| 1 | C4-C5-C6-C7 -138°; C6-C7-O8-H25 6°; C6-C7-C9-C10 1°; C7-C9-C10-C11 88° | 0.0 |
| 2 | C4-C5-C6-C7 175°; C6-C7-O8-H25 -164°; C6-C7-C9-C10 129°; C7-C9-C10-C11 116° | 1.8 |
| 3 | C4-C5-C6-C7 44°; C6-C7-O8-H25 4°; C6-C7-C9-C10 114°; C7-C9-C10-C11 -69° | 2.5 |
| 4 | C4-C5-C6-C7 136°; C6-C7-O8-H25 -7°; C6-C7-C9-C10 111°; C7-C9-C10-C11 -74° | 2.9 |
| 5 | C4-C5-C6-C7 138°; C6-C7-O8-H25 -7°; C6-C7-C9-C10 111°; C7-C9-C10-C11 127° | 3.0 |

Cc1ccc(/C=C(/O)Cc2ccc(Cl)cc2)cc1

| conformer | shape | ΔE (kJ/mol) |
| --- | --- | --- |
| 1 | C4-C5-C6-C7 59°; C6-C7-O8-H25 -1°; C6-C7-C9-C10 101°; C7-C9-C10-C11 90° | 0.0 |
| 2 | C4-C5-C6-C7 58°; C6-C7-O8-H25 -1°; C6-C7-C9-C10 100°; C7-C9-C10-C11 95° | 0.0 |
| 3 | C4-C5-C6-C7 67°; C6-C7-O8-H25 -3°; C6-C7-C9-C10 94°; C7-C9-C10-C11 82° | 0.7 |
| 4 | C4-C5-C6-C7 87°; C6-C7-O8-H25 -3°; C6-C7-C9-C10 101°; C7-C9-C10-C11 -101° | 1.9 |
| 5 | C4-C5-C6-C7 85°; C6-C7-O8-H25 -3°; C6-C7-C9-C10 93°; C7-C9-C10-C11 68° | 2.3 |

Cc1ccc(/C=C(\O)Cc2ccc(Cl)cc2)cc1

| conformer | shape | ΔE (kJ/mol) |
| --- | --- | --- |
| 1 | C4-C5-C6-C7 -43°; C6-C7-O8-H25 -6°; C6-C7-C9-C10 -2°; C7-C9-C10-C11 91° | 0.0 |
| 2 | C4-C5-C6-C7 44°; C6-C7-O8-H25 3°; C6-C7-C9-C10 116°; C7-C9-C10-C11 88° | 1.6 |
| 3 | C4-C5-C6-C7 134°; C6-C7-O8-H25 -6°; C6-C7-C9-C10 106°; C7-C9-C10-C11 -94° | 2.0 |
| 4 | C4-C5-C6-C7 137°; C6-C7-O8-H25 -7°; C6-C7-C9-C10 112°; C7-C9-C10-C11 -64° | 2.0 |
| 5 | C4-C5-C6-C7 43°; C6-C7-O8-H25 6°; C6-C7-C9-C10 -112°; C7-C9-C10-C11 -137° | 2.7 |